## Acidities, calculated (gas phase, 298.15 K, from a machine-learned potential, ±0.5 kcal/mol)

### CC(=O)C1C=CCCC1C(C)=O

{"ion_formed": "CC(=O)[C-]1C=CCCC1C(C)=O", "atom": "C", "deprotonation_enthalpy_kcal_per_mol": 349.3}
{"ion_formed": "[CH2-]C(=O)C1CCC=CC1C(C)=O", "atom": "C", "deprotonation_enthalpy_kcal_per_mol": 357.9}
{"ion_formed": "[CH2-]C(=O)C1C=CCCC1C(C)=O", "atom": "C", "deprotonation_enthalpy_kcal_per_mol": 359.7}
{"ion_formed": "CC(=O)[C-]1CCC=CC1C(C)=O", "atom": "C", "deprotonation_enthalpy_kcal_per_mol": 362.3}

### CC(=O)C1C=CCCC1C1CC1

{"ion_formed": "CC(=O)[C-]1C=CCCC1C1CC1", "atom": "C", "deprotonation_enthalpy_kcal_per_mol": 351.9}
{"ion_formed": "[CH2-]C(=O)C1C=CCCC1C1CC1", "atom": "C", "deprotonation_enthalpy_kcal_per_mol": 362.8}

### CC(=O)C1C=CCCC1C=O

{"ion_formed": "CC(=O)[C-]1C=CCCC1C=O", "atom": "C", "deprotonation_enthalpy_kcal_per_mol": 344.8}
{"ion_formed": "CC(=O)C1C=CCC[C-]1C=O", "atom": "C", "deprotonation_enthalpy_kcal_per_mol": 351.6}
{"ion_formed": "[CH2-]C(=O)C1C=CCCC1C=O", "atom": "C", "deprotonation_enthalpy_kcal_per_mol": 357.7}